**Vibrations (computed, gas phase, harmonic)**

CO[C@@H]1CC[C@H](SC)[C@@H](CO)[C@@H](S)N1, C9H19NO2S2

Vibrational wavenumbers, cm⁻¹: 29, 53, 72, 92, 102, 127, 147, 167, 196, 204, 222, 246, 254, 271, 282, 319, 331, 349, 388, 440, 467, 496, 522, 608, 672, 698, 741, 764, 806, 822, 843, 870, 902, 930, 948, 972, 975, 988, 998, 1018, 1066, 1091, 1100, 1130, 1147, 1166, 1174, 1185, 1207, 1220, 1234, 1242, 1270, 1302, 1322, 1339, 1355, 1361, 1374, 1380, 1392, 1396, 1403, 1411, 1475, 1476, 1479, 1487, 1489, 1497, 1500, 1507, 1521, 1523, 2702, 3000, 3003, 3008, 3026, 3040, 3044, 3045, 3051, 3064, 3088, 3089, 3090, 3098, 3126, 3138, 3143, 3529, 3681
Zero-point energy: 745 kJ/mol
Entropy at 298.15 K (vibrations below 60 cm^-1 counted as 60): 534.2 J/(mol K)
Rotational constants (GHz): 0.622, 0.426, 0.311

CO[C@@H]1CC[C@@H]([N+](=O)[O-])CC[C@@H]1N, C8H16N2O3

Vibrational wavenumbers, cm⁻¹: 14, 59, 94, 121, 144, 186, 195, 228, 245, 248, 286, 297, 331, 353, 393, 414, 513, 529, 598, 686, 716, 729, 753, 844, 861, 892, 913, 941, 953, 990, 1035, 1036, 1065, 1081, 1116, 1145, 1159, 1174, 1188, 1196, 1210, 1243, 1266, 1268, 1290, 1321, 1349, 1358, 1362, 1376, 1391, 1399, 1407, 1416, 1424, 1440, 1481, 1490, 1494, 1494, 1502, 1514, 1519, 1606, 1650, 3004, 3007, 3030, 3032, 3048, 3052, 3054, 3063, 3079, 3083, 3098, 3102, 3139, 3141, 3492, 3578
Zero-point energy: 664 kJ/mol
Entropy at 298.15 K (vibrations below 60 cm^-1 counted as 60): 473.5 J/(mol K)
Rotational constants (GHz): 1.292, 0.532, 0.456

CO[C@@H]1CC[C@@H]([N+](=O)[O-])CC[C@H]1N, C8H16N2O3

Vibrational wavenumbers, cm⁻¹: 26, 60, 74, 113, 166, 184, 197, 215, 247, 287, 309, 335, 338, 355, 395, 485, 492, 515, 527, 589, 730, 755, 804, 847, 869, 886, 905, 942, 976, 1005, 1020, 1043, 1074, 1087, 1112, 1146, 1151, 1165, 1184, 1193, 1211, 1230, 1269, 1276, 1294, 1314, 1334, 1353, 1362, 1383, 1392, 1399, 1401, 1414, 1420, 1447, 1482, 1488, 1498, 1499, 1511, 1512, 1518, 1608, 1656, 2975, 2990, 3002, 3038, 3043, 3044, 3055, 3060, 3082, 3088, 3095, 3103, 3117, 3141, 3497, 3581
Zero-point energy: 664 kJ/mol
Entropy at 298.15 K (vibrations below 60 cm^-1 counted as 60): 473.6 J/(mol K)
Rotational constants (GHz): 1.395, 0.465, 0.400